## Calculated proton affinities (isolated molecules, 298.15 K, machine-learned potential, ±1.9 kJ/mol)

### N#Cc1ccc(O)o1

ion formed: atom; proton affinity (kJ/mol)
[NH+]#Cc1ccc(O)o1: N; 815.4
N#Cc1ccc([OH2+])o1: O; 647.8

### COCC(C)(C)C#N

COCC(C)(C)C#[NH+]: N; 823.7
C[OH+]CC(C)(C)C#N: O; 796.0

### NC1COC(Br)C1

[NH3+]C1COC(Br)C1: N; 907.4
NC1C[OH+]C(Br)C1: O; 806.2

### CC(=O)OC1C=CC=C1

CC(=[OH+])OC1C=CC=C1: O; 845.5
CC(=O)[OH+]C1C=CC=C1: O; 762.7

### FN1C=CC=CC1

F[NH+]1C=CC=CC1: N; 858.5

### FC(F)(F)COCS

FC(F)(F)COC[SH2+]: S; 767.7
FC(F)(F)C[OH+]CS: O; 742.0

### FC(F)COC1CN1

FC(F)COC1C[NH2+]1: N; 919.4
FC(F)C[OH+]C1CN1: O; 783.3

### CC(C)(C)COCC=O

CC(C)(C)C[OH+]CC=O: O; 832.3
CC(C)(C)COCC=[OH+]: O; 817.0